## Proton affinities (calculated, isolated molecules, 298.15 K, machine-learned potential, ±2 kJ/mol)

### O=C=CCc1ccc(F)cc1

ion formed	atom	proton affinity (kJ/mol)
[OH+]=C=CCc1ccc(F)cc1	O	700

### C#CC(=N)COc1ccccc1

ion formed	atom	proton affinity (kJ/mol)
C#CC(=[NH2+])COc1ccccc1	N	930

### C#CC(=N)Cc1ccccc1

ion formed	atom	proton affinity (kJ/mol)
C#CC(=[NH2+])Cc1ccccc1	N	942

### C#CCC(=N)Br

ion formed	atom	proton affinity (kJ/mol)
C#CCC(=[NH2+])Br	N	884

### C#CCC(=N)CC

ion formed	atom	proton affinity (kJ/mol)
C#CCC(=[NH2+])CC	N	949

### C#CCC(=N)CCC

ion formed	atom	proton affinity (kJ/mol)
C#CCC(=[NH2+])CCC	N	953